Enthalpies of isomers, computed (gas phase, 298.15 K, from a machine-learned potential, ±0.3 kcal/mol)

C7H12N2O2

isomer: enthalpy above the lowest of these (kcal/mol)
CC(C)CC(=O)/N=C/C(N)=O: 0.0
CC(C)CC(=O)/N=C\C(N)=O: 2.2

C11H21NO2S

CS[C@H]1CCC[C@@H]([C@@H](O)C(N)=O)CCC1: 0.0
CS[C@H]1CCC[C@H]([C@@H](O)C(N)=O)CCC1: 0.5

C16H24N2O4

CO[C@@H](CO)c1ccc(C(N)=O)cc1N[C@H]1CCCOCC1: 0.0
CO[C@@H](CO)c1ccc(C(N)=O)cc1N[C@@H]1CCCOCC1: 0.7

C11H8N10O2

NN/C(=N/c1nnc2ncncc2n1)c1cccnc1[N+](=O)[O-]: 0.0
NN/C(=N\c1nnc2ncncc2n1)c1cccnc1[N+](=O)[O-]: 0.9